**Bond dissociation enthalpies (calculated, gas phase, 298.15 K, ±0.5 kcal/mol)**

OCC#CBr

bond: radicals formed, bond dissociation enthalpy (kcal/mol)
C-O: [OH] (hydroxyl radical) + [CH2]C#CBr, 80.2
C-C: [CH2]O + [C]#CBr, 118.5
C-Br: [C]#CCO + [Br] (bromine atom), 95.5
O-H: [O]CC#CBr + [H] (hydrogen atom), 106.3
C-H: O[CH]C#CBr + [H] (hydrogen atom), 83.4

OCC#CCC(F)(F)F

C-O: [OH] (hydroxyl radical) + [CH2]C#CCC(F)(F)F, 80.9
C-C: [CH2]O + [C]#CCC(F)(F)F, 120.4
C-C: [C]#CCO + [CH2]C(F)(F)F, 125.6
C-C: [CH2]C#CCO + F[C](F)F, 87.7
C-F: OCC#CC[C](F)F + [F] (fluorine atom), 127.7
O-H: [O]CC#CCC(F)(F)F + [H] (hydrogen atom), 106.5
C-H: O[CH]C#CCC(F)(F)F + [H] (hydrogen atom), 83.8
C-H: OCC#C[CH]C(F)(F)F + [H] (hydrogen atom), 91.8

OCC#CCCc1ccccc1

C-O: [OH] (hydroxyl radical) + [CH2]C#CCCc1ccccc1, 81.6
C-C: [CH2]O + [C]#CCCc1ccccc1, 120.1
C-C: [C]#CCO + [CH2]Cc1ccccc1, 126.3
C-C: [CH2]C#CCO + [CH2]c1ccccc1 (benzyl radical), 67.4
C-C: [CH2]CC#CCO + [c]1ccccc1 (phenyl radical), 104.6
O-H: [O]CC#CCCc1ccccc1 + [H] (hydrogen atom), 106.7
C-H: O[CH]C#CCCc1ccccc1 + [H] (hydrogen atom), 83.6
C-H: OCC#C[CH]Cc1ccccc1 + [H] (hydrogen atom), 88.6
C-H: OCC#CC[CH]c1ccccc1 + [H] (hydrogen atom), 90.0
C-H: OCC#CCCc1[c]cccc1 + [H] (hydrogen atom), 112.4
C-H: OCC#CCCc1c[c]ccc1 + [H] (hydrogen atom), 112.6
C-H: OCC#CCCc1cc[c]cc1 + [H] (hydrogen atom), 112.9

OCC#CCc1ccc(C(F)(F)F)cc1

C-O: [OH] (hydroxyl radical) + [CH2]C#CCc1ccc(C(F)(F)F)cc1, 80.6
C-C: [CH2]O + [C]#CCc1ccc(C(F)(F)F)cc1, 119.7
C-C: [C]#CCO + [CH2]c1ccc(C(F)(F)F)cc1, 112.0
C-C: [CH2]C#CCO + FC(F)(F)c1cc[c]cc1, 91.5
C-C: OCC#CCc1cc[c]cc1 + F[C](F)F, 111.0
C-F: OCC#CCc1ccc([C](F)F)cc1 + [F] (fluorine atom), 119.9
O-H: [O]CC#CCc1ccc(C(F)(F)F)cc1 + [H] (hydrogen atom), 106.2
C-H: O[CH]C#CCc1ccc(C(F)(F)F)cc1 + [H] (hydrogen atom), 83.5
C-H: OCC#C[CH]c1ccc(C(F)(F)F)cc1 + [H] (hydrogen atom), 79.4
C-H: OCC#CCc1[c]cc(C(F)(F)F)cc1 + [H] (hydrogen atom), 113.1
C-H: OCC#CCc1c[c]c(C(F)(F)F)cc1 + [H] (hydrogen atom), 114.1

OCC#CCl

C-O: [OH] (hydroxyl radical) + [CH2]C#CCl, 80.3
C-C: [CH2]O + [C]#CCl, 118.8
C-Cl: [C]#CCO + [Cl] (chlorine atom), 109.6
O-H: [O]CC#CCl + [H] (hydrogen atom), 106.2
C-H: O[CH]C#CCl + [H] (hydrogen atom), 83.5

OCCC#CCBr

C-O: [OH] (hydroxyl radical) + [CH2]CC#CCBr, 96.3
C-C: [CH2]O + [CH2]C#CCBr, 76.3
C-C: [CH2]CO + [C]#CCBr, 127.3
C-C: [C]#CCCO + [CH2]Br, 121.8
C-Br: [CH2]C#CCCO + [Br] (bromine atom), 57.3
O-H: [O]CCC#CCBr + [H] (hydrogen atom), 106.2
C-H: O[CH]CC#CCBr + [H] (hydrogen atom), 95.9
C-H: OC[CH]C#CCBr + [H] (hydrogen atom), 90.0
C-H: OCCC#C[CH]Br + [H] (hydrogen atom), 88.4

OCCC#CCS

C-O: [OH] (hydroxyl radical) + [CH2]CC#CCS, 96.4
C-C: [CH2]O + [CH2]C#CCS, 76.5
C-C: [CH2]CO + [C]#CCS, 126.5
C-C: [C]#CCCO + [CH2]S, 116.5
C-S: [CH2]C#CCCO + [SH] (sulfanyl radical), 61.9
O-H: [O]CCC#CCS + [H] (hydrogen atom), 106.1
C-H: O[CH]CC#CCS + [H] (hydrogen atom), 95.6
C-H: OC[CH]C#CCS + [H] (hydrogen atom), 90.3
C-H: OCCC#C[CH]S + [H] (hydrogen atom), 84.4
S-H: OCCC#CC[S] + [H] (hydrogen atom), 87.5

OCCCC#CC1CO1

C-O: [OH] (hydroxyl radical) + [CH2]CCC#CC1CO1, 95.0
C-C: [CH2]O + [CH2]CC#CC1CO1, 88.3
C-C: [CH2]CO + [CH2]C#CC1CO1, 79.0
C-C: [CH2]CCO + [C]#CC1CO1, 126.5
C-C: [C]#CCCCO + [CH]1CO1, 128.3
O-H: [O]CCCC#CC1CO1 + [H] (hydrogen atom), 104.9
C-H: O[CH]CCC#CC1CO1 + [H] (hydrogen atom), 95.4
C-H: OC[CH]CC#CC1CO1 + [H] (hydrogen atom), 101.1
C-H: OCC[CH]C#CC1CO1 + [H] (hydrogen atom), 88.3
C-H: OCCCC#C[C]1CO1 + [H] (hydrogen atom), 97.2
C-H: OCCCC#CC1[CH]O1 + [H] (hydrogen atom), 103.6